# Calculated binding of pairs of molecules (isolated molecules, best geometry found, against the relaxed molecules far apart, ±0.4 kJ/mol)

pair: binding energy (kJ/mol); closest contact
CC#C[C@@H](O)Cl with pyridine (c1ccncc1): 45; H···N 1.79 Å
C=CC(C)C with chloroform (ClC(Cl)Cl): 17; H···H 2.50 Å
C#CC[C@@H](O)S with ethanol (CCO): 36; H···O 1.84 Å
OC[C@@H](S)Cl with dimethylamine (CNC): 30; H···N 2.02 Å
O[C@@H]1O[C@@H]1[SiH3] with formamide (NC=O): 59; H···O 1.76 Å
C#CC/C=N/C with ethane (CC): 11; H···H 2.62 Å
COCCC=N with methylamine (CN): 17; N···H 2.26 Å
methylphosphine (CP) with neopentane (CC(C)(C)C): 7; H···H 2.48 Å
O[C@@H](Cl)CF with methanol (CO): 41; H···O 1.76 Å
fluoride ([F-]) with urea (NC(N)=O): 181; F···H 1.65 Å
C#CC1C=C1 with ethylene oxide (C1CO1): 19; H···O 2.28 Å
CC/C=C/CBr with pyrrole (c1cc[nH]c1): 29; H···H 2.53 Å